**Conformers (computed, isolated molecules, atoms numbered as in the SMILES, hydrogens last, machine-learned potential, ±0.004 eV)**

FC(F)(F)O[C@@H]1CCCc2ccccc2CC1

conformer	shape	ΔE (eV)
1	F1-C2-O5-C6 57°; C2-O5-C6-C7 -96°	0.000
2	F1-C2-O5-C6 44°; C2-O5-C6-C7 -164°	0.046
3	F1-C2-O5-C6 176°; C2-O5-C6-C7 -94°	0.098
4	F1-C2-O5-C6 59°; C2-O5-C6-C7 -105°	0.227

CC(C)c1cccc(C(=O)CS)c1

conformer	shape	ΔE (eV)
1	C1-C2-C4-C5 112°; C7-C8-C9-O10 -8°; C8-C9-C11-S12 82°; C9-C11-S12-H26 58°	0.000
2	C1-C2-C4-C5 118°; C7-C8-C9-O10 175°; C8-C9-C11-S12 81°; C9-C11-S12-H26 58°	0.000
3	C1-C2-C4-C5 -60°; C7-C8-C9-O10 179°; C8-C9-C11-S12 -179°; C9-C11-S12-H26 -2°	0.004
4	C1-C2-C4-C5 -65°; C7-C8-C9-O10 -6°; C8-C9-C11-S12 81°; C9-C11-S12-H26 58°	0.006
5	C1-C2-C4-C5 120°; C7-C8-C9-O10 0°; C8-C9-C11-S12 -178°; C9-C11-S12-H26 -4°	0.008

FC(F)c1ncc2c(n1)C[C@@H]1[C@@H](CCC[C@H]1F)C2

conformer	shape	ΔE (eV)
1	F1-C2-C4-N5 -123°; C10 on C11 axial; C18 on C12 equatorial; F17 on C16 axial	0.000
2	F1-C2-C4-N5 -60°	0.243
3	F1-C2-C4-N5 124°	0.260
4	F1-C2-C4-N5 119°	0.264
5	F1-C2-C4-N5 -120°	0.272